Computed electron affinities of radicals (isolated molecules, 298.15 K, ±0.5 kcal/mol):

radical	anion	electron affinity (kcal/mol)
NCCNS(=O)(=O)[CH]F	NCCNS(=O)(=O)[CH-]F	48.5
NCC[N]S(=O)(=O)CF	NCC[N-]S(=O)(=O)CF	78.4